Enthalpies of homolysis, computed (gas phase, 298.15 K, ±2 kJ/mol)

COc1cnc(C2CC2)cn1:

bond: radicals formed; enthalpy of homolysis (kJ/mol)
- C-O: methyl radical ([CH3]) + [O]c1cnc(C2CC2)cn1; 290
- C-O: methoxy radical (C[O]) + [c]1cnc(C2CC2)cn1; 434
- C-C: COc1cn[c]cn1 + [CH]1CC1; 471
- C-H: [CH2]Oc1cnc(C2CC2)cn1 + hydrogen atom ([H]); 420
- C-H: COc1[c]nc(C2CC2)cn1 + hydrogen atom ([H]); 449
- C-H: COc1cnc([C]2CC2)cn1 + hydrogen atom ([H]); 421
- C-H: COc1cnc(C2[CH]C2)cn1 + hydrogen atom ([H]); 462
- C-H: COc1cnc(C2CC2)[c]n1 + hydrogen atom ([H]); 452

CC(=N)OCc1ccncc1:

- C-C: methyl radical ([CH3]) + N=[C]OCc1ccncc1; 401
- C-O: C[C]=N + [O]Cc1ccncc1; 410
- C-O: CC(=N)[O] + [CH2]c1ccncc1; 283
- C-C: [CH2]OC(C)=N + [c]1ccncc1; 423
- C-H: [CH2]C(=N)OCc1ccncc1 + hydrogen atom ([H]); 403
- N-H: CC(=[N])OCc1ccncc1 + hydrogen atom ([H]); 413
- C-H: CC(=N)O[CH]c1ccncc1 + hydrogen atom ([H]); 358
- C-H: CC(=N)OCc1[c]cncc1 + hydrogen atom ([H]); 474
- C-H: CC(=N)OCc1c[c]ncc1 + hydrogen atom ([H]); 450